**Tautomers, computed (gas phase, 298.15 K, machine-learned potential, ±3 kJ/mol)**

tautomer A: tautomer B; ΔH (A to B) (kJ/mol); ΔG (A to B) (kJ/mol)
- C=C(O)Oc1ccc2cccc(C3CC3)c2c1: CC(=O)Oc1ccc2cccc(C3CC3)c2c1; -101; -104